# Binding of pairs of molecules, calculated (isolated molecules, best geometry found, against the relaxed molecules far apart, from a machine-learned potential, ±0.4 kJ/mol)

pair: binding energy (kJ/mol)
F/C=C/CBr with c1ccoc1: 20.1
CCC(C)=S with Nc1ccccc1: 27.0
C#C with COC: 14.9